Isomers of C8H13NO3, calculated (isolated molecules, 298.15 K, ±0.01 eV)

{"isomer": "COC(=O)[C@H]1CC[C@H](CN)C1=O", "relative_enthalpy_ev": 0.000}
{"isomer": "COC(=O)[C@H]1CC[C@@H](CN)C1=O", "relative_enthalpy_ev": 0.029}